Computed effects of one substituent (gas phase, 298.15 K, machine-learned potential, ±0.5 kcal/mol):

**Bond dissociation enthalpy**

substituent      molecule                    product                              bond dissociation enthalpy (kcal/mol)
chloro           CC(=O)NCNC(=O)NCCl          CC(=O)N[CH]NC(=O)NCCl + [H]          93.3
trifluoromethyl  CC(=O)NCNC(=O)NCC(F)(F)F    CC(=O)N[CH]NC(=O)NCC(F)(F)F + [H]    93.5
hydroxy          CC(=O)NCNC(=O)NCO           CC(=O)N[CH]NC(=O)NCO + [H]           93.6
methoxycarbonyl  COC(=O)CNC(=O)NCNC(C)=O     COC(=O)CNC(=O)N[CH]NC(C)=O + [H]     93.8
carbamoyl        CC(=O)NCNC(=O)NCC(N)=O      CC(=O)N[CH]NC(=O)NCC(N)=O + [H]      94.0
acetamido        CC(=O)NCNC(=O)NCNC(C)=O     CC(=O)N[CH]NC(=O)NCNC(C)=O + [H]     94.2
methylsulfonyl   CC(=O)NCNC(=O)NCS(C)(=O)=O  CC(=O)N[CH]NC(=O)NCS(C)(=O)=O + [H]  94.4
methoxy          COCNC(=O)NCNC(C)=O          COCNC(=O)N[CH]NC(C)=O + [H]          94.8
vinyl            C=CCNC(=O)NCNC(C)=O         C=CCNC(=O)N[CH]NC(C)=O + [H]         95.0
H                CNC(=O)NCNC(C)=O            CNC(=O)N[CH]NC(C)=O + [H]            95.0
amino            CC(=O)NCNC(=O)NCN           CC(=O)N[CH]NC(=O)NCN + [H]           96.9
fluoro           CC(=O)NCNC(=O)NCF           CC(=O)N[CH]NC(=O)NCF + [H]           99.8

substituent      molecule                product                        bond dissociation enthalpy (kcal/mol)
methyl           CCOC(=O)CC(=O)OO        CCO[C]=O + [CH2]C(=O)OO        86.4
H                COC(=O)CC(=O)OO         CO[C]=O + [CH2]C(=O)OO         86.5
isopropyl        CC(C)COC(=O)CC(=O)OO    CC(C)CO[C]=O + [CH2]C(=O)OO    86.7
methylthio       CSCOC(=O)CC(=O)OO       CSCO[C]=O + [CH2]C(=O)OO       86.7
mercapto         O=C(CC(=O)OCS)OO        [CH2]C(=O)OO + O=[C]OCS        86.9
cyano            N#CCOC(=O)CC(=O)OO      N#CCO[C]=O + [CH2]C(=O)OO      87.6
carboxy          O=C(O)COC(=O)CC(=O)OO   O=[C]OCC(=O)O + [CH2]C(=O)OO   88.1
methoxycarbonyl  COC(=O)COC(=O)CC(=O)OO  COC(=O)CO[C]=O + [CH2]C(=O)OO  89.2

**Proton affinity**

substituent   molecule         product              proton affinity (kcal/mol)
formyl        COCCSC(=O)CC=O   COCC[SH+]C(=O)CC=O   192.8
ethynyl       C#CCC(=O)SCCOC   C#CCC(=O)[SH+]CCOC   193.1
mercapto      COCCSC(=O)CS     COCC[SH+]C(=O)CS     193.3
fluoromethyl  COCCSC(=O)CCF    COCC[SH+]C(=O)CCF    193.8
H             COCCSC(C)=O      COCC[SH+]C(C)=O      194.5
methylthio    COCCSC(=O)CSC    COCC[SH+]C(=O)CSC    195.5
propargyl     C#CCCC(=O)SCCOC  C#CCCC(=O)[SH+]CCOC  197.9